**Computed enthalpies of isomers (gas phase, 298.15 K)**

**C9H14BBrN4O3 (±0.8 kcal/mol)**

{"isomer": "O=C(Nc1nn[nH]c1Br)[C@@H]1CCCC[C@@H]1B(O)O", "enthalpy_above_the_lowest_of_these_kcal_per_mol": 0.0}
{"isomer": "CNc1c(Br)cc(B(O)O/C=C\\NN)nc1OC", "enthalpy_above_the_lowest_of_these_kcal_per_mol": 44.5}

**C11H9ClF3N5O3 (±1 kcal/mol)**

{"isomer": "Cc1cc(Cl)ccc1O[C@@H](C(N)=O)n1nnnc1OC(F)(F)F", "enthalpy_above_the_lowest_of_these_kcal_per_mol": 0.0}
{"isomer": "CC(C)[C@@H](C#N)[C@](Cl)(c1ncno1)c1nnc(OC(F)(F)F)o1", "enthalpy_above_the_lowest_of_these_kcal_per_mol": 31.9}

**C9H10O (±0.5 kcal/mol)**

{"isomer": "C/C(O)=C/c1ccccc1", "enthalpy_above_the_lowest_of_these_kcal_per_mol": 0.0}
{"isomer": "C=C(O)Cc1ccccc1", "enthalpy_above_the_lowest_of_these_kcal_per_mol": 4.1}
{"isomer": "C=C/C(C)=C/c1ccco1", "enthalpy_above_the_lowest_of_these_kcal_per_mol": 28.1}
{"isomer": "CC=C=CCc1ccco1", "enthalpy_above_the_lowest_of_these_kcal_per_mol": 46.7}
{"isomer": "CC#C/C=C(\\O)CC#CC", "enthalpy_above_the_lowest_of_these_kcal_per_mol": 72.2}
{"isomer": "CC#CC=C=CC[C@@H]1CO1", "enthalpy_above_the_lowest_of_these_kcal_per_mol": 97.7}

**C7H12F3N (±0.2 kcal/mol)**

{"isomer": "N[C@@H]1CCC[C@H](C(F)(F)F)C1", "enthalpy_above_the_lowest_of_these_kcal_per_mol": 0.0}
{"isomer": "N[C@@H]1CCC[C@@H](C(F)(F)F)C1", "enthalpy_above_the_lowest_of_these_kcal_per_mol": 0.2}

**C9H10F3N3O3 (±0.8 kcal/mol)**

{"isomer": "NC(=O)c1cnc(CCO)c(OC(F)(F)F)c1N", "enthalpy_above_the_lowest_of_these_kcal_per_mol": 0.0}
{"isomer": "CN(c1nc(CCO)co1)[C@@H](C#N)OC(F)(F)F", "enthalpy_above_the_lowest_of_these_kcal_per_mol": 47.3}
{"isomer": "COc1c(C(N)=O)c(F)c(N)c(NO)c1C(F)F", "enthalpy_above_the_lowest_of_these_kcal_per_mol": 66.6}
{"isomer": "CC(C)[C@@H](Oc1nccnc1C(F)(F)F)[N+](=O)[O-]", "enthalpy_above_the_lowest_of_these_kcal_per_mol": 87.9}
{"isomer": "CN(C)c1nc(COC(F)(F)F)ccc1[N+](=O)[O-]", "enthalpy_above_the_lowest_of_these_kcal_per_mol": 91.7}

**C9H10F3NO3 (±0.7 kcal/mol)**

{"isomer": "CC(C)(C)c1coc(C(=O)OC(F)(F)F)n1", "enthalpy_above_the_lowest_of_these_kcal_per_mol": 0.0}
{"isomer": "CNCc1occ(C(F)(F)F)c1C(=O)OC", "enthalpy_above_the_lowest_of_these_kcal_per_mol": 15.7}
{"isomer": "FC(F)(F)OC1(Oc2cnco2)CCCC1", "enthalpy_above_the_lowest_of_these_kcal_per_mol": 16.6}
{"isomer": "CCOc1cc(OC(F)(F)F)ccc1NO", "enthalpy_above_the_lowest_of_these_kcal_per_mol": 44.5}